## Enthalpies of isomers (calculated, isolated molecules, 298.15 K)

### C6H6ClF3O2 (±0.9 kJ/mol)

| isomer | relative enthalpy (kJ/mol) |
| --- | --- |
| O=C(/C=C(/O)C(F)(F)F)CCCl | 53 |
| O=C(/C=C(\O)C(F)(F)F)CCCl | 0 |

### C7H8N2O3 (±0.9 kJ/mol)

| isomer | relative enthalpy (kJ/mol) |
| --- | --- |
| C1C[C@H]2c3nnoc3CO[C@H]2O1 | 0 |
| C1C[C@H]2c3nnoc3CO[C@@H]2O1 | 44 |

### C6H9NO3 (±0.8 kJ/mol)

| isomer | relative enthalpy (kJ/mol) |
| --- | --- |
| CC(=O)CCC(=O)/N=C\O | 0 |
| CC(=O)CCC(=O)/N=C/O | 12 |

### C16H23N3O (±4 kJ/mol)

| isomer | relative enthalpy (kJ/mol) |
| --- | --- |
| CCOc1nc2nccnc2c(C(C)C)c1C(C)(C)C | 34 |
| CN[C@]1(C#N)C[C@H]2CCC[C@H]2C[C@@H]1COc1cc[nH]c1 | 97 |
| O=C(Nc1c[nH]cn1)[C@H]1CCC[C@H]2C[C@H]3CCCC[C@@]231 | 0 |

### C11H13F3N2O (±1.1 kJ/mol)

| isomer | relative enthalpy (kJ/mol) |
| --- | --- |
| C=C[C@]1(OC(F)(F)F)C[C@H](N)Cc2c[nH]cc21 | 0 |
| C=C[C@]1(OC(F)(F)F)C[C@@H](N)Cc2c[nH]cc21 | 6 |

### C7H9FO (±0.8 kJ/mol)

| isomer | relative enthalpy (kJ/mol) |
| --- | --- |
| OC[C@@H]1C=C[C@@H](F)C=C1 | 0 |
| OC[C@@H]1C=C[C@H](F)C=C1 | 1 |

### C15H25N5O3S (±1.4 kJ/mol)

| isomer | relative enthalpy (kJ/mol) |
| --- | --- |
| CO[C@H]1CCCCN1CS[C@H]1C[C@H](NC(C)=O)Cc2[nH]nnc2O1 | 0 |
| CO[C@H]1CCCCN1CS[C@@H]1C[C@H](NC(C)=O)Cc2[nH]nnc2O1 | 13 |
| CO[C@H]1CCCCN1CS[C@@H]1C[C@@H](NC(C)=O)Cc2[nH]nnc2O1 | 17 |
| CO[C@H]1CCCCN1CS[C@H]1C[C@@H](NC(C)=O)Cc2[nH]nnc2O1 | 19 |

### C6H8F2O (±0.8 kJ/mol)

| isomer | relative enthalpy (kJ/mol) |
| --- | --- |
| CC(=O)/C=C\CC(F)F | 4 |
| CC(=O)/C=C/CC(F)F | 0 |